**Acidities (calculated, gas phase, 298.15 K, ±0.5 kcal/mol)**

CC(C)C(C)OO:

{"ion_formed": "CC(C)C(C)O[O-]", "atom": "O", "deprotonation_enthalpy_kcal_per_mol": 368.7}

C#Cc1ccc(S)cc1:

{"ion_formed": "C#Cc1ccc([S-])cc1", "atom": "S", "deprotonation_enthalpy_kcal_per_mol": 333.7}
{"ion_formed": "[C-]#Cc1ccc(S)cc1", "atom": "C", "deprotonation_enthalpy_kcal_per_mol": 367.8}

NCC(CF)C1CO1:

{"ion_formed": "[NH-]CC(CF)C1CO1", "atom": "N", "deprotonation_enthalpy_kcal_per_mol": 386.7}

CC(=O)NC1CNCO1:

{"ion_formed": "CC(=O)[N-]C1CNCO1", "atom": "N", "deprotonation_enthalpy_kcal_per_mol": 353.9}
{"ion_formed": "[CH2-]C(=O)NC1CNCO1", "atom": "C", "deprotonation_enthalpy_kcal_per_mol": 368.4}
{"ion_formed": "CC(=O)NC1C[N-]CO1", "atom": "N", "deprotonation_enthalpy_kcal_per_mol": 371.2}

COC(=O)C=CC(O)S:

{"ion_formed": "COC(=O)C=CC(O)[S-]", "atom": "S", "deprotonation_enthalpy_kcal_per_mol": 335.3}

C#CCCCl:

{"ion_formed": "[C-]#CCCCl", "atom": "C", "deprotonation_enthalpy_kcal_per_mol": 373.2}

CCC(Br)C(N)=O:

{"ion_formed": "CCC(Br)C([NH-])=O", "atom": "N", "deprotonation_enthalpy_kcal_per_mol": 353.7}
{"ion_formed": "CC[C-](Br)C(N)=O", "atom": "C", "deprotonation_enthalpy_kcal_per_mol": 364.9}

COc1ccccc1N:

{"ion_formed": "COc1ccccc1[NH-]", "atom": "N", "deprotonation_enthalpy_kcal_per_mol": 367.9}

FC1(S)COCO1:

{"ion_formed": "FC1([S-])COCO1", "atom": "S", "deprotonation_enthalpy_kcal_per_mol": 335.5}